A distorted molecule: calculated positions (Å) and forces (meV/Å, ±9); atoms in the order of the SMILES, hydrogens last

C/N=C(/C)NC(C)=O:

Energy above the relaxed shape: 1965 meV

atom x y z Fx Fy Fz
C1 1.970 -1.066 0.036 8442 -3530 -1907
N2 1.722 -0.341 -1.113 -2107 1212 -148
C3 0.574 0.186 -0.946 -1238 1196 -1040
C4 -0.010 1.048 -2.017 -82 -2 46
N5 -0.168 -0.014 0.232 -183 214 -206
C6 -1.421 0.464 0.570 -111 91 -44
C7 -1.885 0.011 1.935 8 4 -30
O8 -2.103 1.156 -0.151 7 -9 18
H9 1.625 -2.045 0.149 -1535 -1196 363
H10 2.400 -0.621 0.878 -262 1143 1534
H11 3.236 -1.548 -0.362 -2846 822 1403
H12 0.718 1.103 -2.820 7 -9 6
H13 -0.237 2.041 -1.638 -3 16 -16
H14 -0.946 0.633 -2.382 1 17 -9
H15 0.280 -0.580 0.930 -114 45 34
H16 -1.063 -0.092 2.640 12 0 16
H17 -2.606 0.730 2.311 4 -2 -12
H18 -2.379 -0.955 1.838 0 -9 -9

Bond to hydrogen, length, relaxed length, force on H away from its neighbour:
C1–H9 1.044 1.095 1668
C1–H10 1.045 1.096 1615
C1–H11 1.412 1.086 -3228
C4–H12 1.085 1.085 0
C4–H13 1.087 1.087 10
C4–H14 1.087 1.087 -4
N5–H15 1.004 1.004 -53
C7–H16 1.088 1.088 19
C7–H17 1.085 1.085 -8
C7–H18 1.089 1.089 9